Enthalpies of homolysis (computed, gas phase, 298.15 K, ±2 kJ/mol)

FC=C(c1ccc(Cl)cc1)C1CC1

{"bond": "C-F", "radicals_formed": "[F] (fluorine atom) + [CH]=C(c1ccc(Cl)cc1)C1CC1", "enthalpy_of_homolysis_kj_per_mol": 514}
{"bond": "C-H", "radicals_formed": "FC=C(c1c[c]c(Cl)cc1)C1CC1 + [H] (hydrogen atom)", "enthalpy_of_homolysis_kj_per_mol": 478}
{"bond": "C-C", "radicals_formed": "FC=[C]C1CC1 + Clc1cc[c]cc1", "enthalpy_of_homolysis_kj_per_mol": 478}
{"bond": "C-H", "radicals_formed": "F[C]=C(c1ccc(Cl)cc1)C1CC1 + [H] (hydrogen atom)", "enthalpy_of_homolysis_kj_per_mol": 471}
{"bond": "C-H", "radicals_formed": "FC=C(c1[c]cc(Cl)cc1)C1CC1 + [H] (hydrogen atom)", "enthalpy_of_homolysis_kj_per_mol": 470}
{"bond": "C-H", "radicals_formed": "FC=C(c1ccc(Cl)cc1)C1[CH]C1 + [H] (hydrogen atom)", "enthalpy_of_homolysis_kj_per_mol": 452}
{"bond": "C-C", "radicals_formed": "FC=[C]c1ccc(Cl)cc1 + [CH]1CC1", "enthalpy_of_homolysis_kj_per_mol": 437}
{"bond": "C-Cl", "radicals_formed": "FC=C(c1cc[c]cc1)C1CC1 + [Cl] (chlorine atom)", "enthalpy_of_homolysis_kj_per_mol": 407}
{"bond": "C-H", "radicals_formed": "FC=C([C]1CC1)c1ccc(Cl)cc1 + [H] (hydrogen atom)", "enthalpy_of_homolysis_kj_per_mol": 400}

CC(C)(C)c1cccc(CCC(F)(F)F)c1

{"bond": "C-F", "radicals_formed": "CC(C)(C)c1cccc(CC[C](F)F)c1 + [F] (fluorine atom)", "enthalpy_of_homolysis_kj_per_mol": 534}
{"bond": "C-H", "radicals_formed": "CC(C)(C)c1cc[c]c(CCC(F)(F)F)c1 + [H] (hydrogen atom)", "enthalpy_of_homolysis_kj_per_mol": 473}
{"bond": "C-H", "radicals_formed": "CC(C)(C)c1c[c]cc(CCC(F)(F)F)c1 + [H] (hydrogen atom)", "enthalpy_of_homolysis_kj_per_mol": 470}
{"bond": "C-H", "radicals_formed": "CC(C)(C)c1[c]ccc(CCC(F)(F)F)c1 + [H] (hydrogen atom)", "enthalpy_of_homolysis_kj_per_mol": 467}
{"bond": "C-H", "radicals_formed": "CC(C)(C)c1[c]c(CCC(F)(F)F)ccc1 + [H] (hydrogen atom)", "enthalpy_of_homolysis_kj_per_mol": 465}
{"bond": "C-C", "radicals_formed": "CC(C)(C)c1c[c]ccc1 + [CH2]CC(F)(F)F", "enthalpy_of_homolysis_kj_per_mol": 433}
{"bond": "C-H", "radicals_formed": "CC(C)(C)c1cccc(C[CH]C(F)(F)F)c1 + [H] (hydrogen atom)", "enthalpy_of_homolysis_kj_per_mol": 429}
{"bond": "C-H", "radicals_formed": "[CH2]C(C)(C)c1cccc(CCC(F)(F)F)c1 + [H] (hydrogen atom)", "enthalpy_of_homolysis_kj_per_mol": 428}
{"bond": "C-C", "radicals_formed": "[CH2]Cc1cccc(C(C)(C)C)c1 + F[C](F)F", "enthalpy_of_homolysis_kj_per_mol": 427}
{"bond": "C-C", "radicals_formed": "C[C](C)C (tert-butyl radical) + FC(F)(F)CCc1c[c]ccc1", "enthalpy_of_homolysis_kj_per_mol": 412}
{"bond": "C-H", "radicals_formed": "CC(C)(C)c1cccc([CH]CC(F)(F)F)c1 + [H] (hydrogen atom)", "enthalpy_of_homolysis_kj_per_mol": 373}
{"bond": "C-C", "radicals_formed": "[CH2]c1cccc(C(C)(C)C)c1 + [CH2]C(F)(F)F", "enthalpy_of_homolysis_kj_per_mol": 339}
{"bond": "C-C", "radicals_formed": "[CH3] (methyl radical) + C[C](C)c1cccc(CCC(F)(F)F)c1", "enthalpy_of_homolysis_kj_per_mol": 318}

NC(=O)C1=CCCC1

{"bond": "C-H", "radicals_formed": "NC(=O)C1=[C]CCC1 + [H] (hydrogen atom)", "enthalpy_of_homolysis_kj_per_mol": 472}
{"bond": "N-H", "radicals_formed": "[NH]C(=O)C1=CCCC1 + [H] (hydrogen atom)", "enthalpy_of_homolysis_kj_per_mol": 461}
{"bond": "C-C", "radicals_formed": "N[C]=O + [C]1=CCCC1", "enthalpy_of_homolysis_kj_per_mol": 431}
{"bond": "C-N", "radicals_formed": "[NH2] (amino radical) + O=[C]C1=CCCC1", "enthalpy_of_homolysis_kj_per_mol": 407}
{"bond": "C-H", "radicals_formed": "NC(=O)C1=CC[CH]C1 + [H] (hydrogen atom)", "enthalpy_of_homolysis_kj_per_mol": 405}
{"bond": "C-H", "radicals_formed": "NC(=O)C1=CCC[CH]1 + [H] (hydrogen atom)", "enthalpy_of_homolysis_kj_per_mol": 359}
{"bond": "C-H", "radicals_formed": "NC(=O)C1=C[CH]CC1 + [H] (hydrogen atom)", "enthalpy_of_homolysis_kj_per_mol": 340}